**Enthalpies of isomers, calculated (gas phase, 298.15 K, from a machine-learned potential, ±0.01 eV)**

C5H4N6O:

| isomer | relative enthalpy (eV) |
| --- | --- |
| O/N=C/c1cnnc2[nH]nnc12 | 0.000 |
| O/N=C\c1cnnc2[nH]nnc12 | 0.080 |

C10H17NO2:

| isomer | relative enthalpy (eV) |
| --- | --- |
| CN(/C=C\C1CCC1)CCC(=O)O | 0.139 |
| CN(/C=C/C1CCC1)CCC(=O)O | 0.000 |

C9H13NO2:

| isomer | relative enthalpy (eV) |
| --- | --- |
| NC(=O)[C@H]1C=C[C@H](CCO)C=C1 | 0.096 |
| NC(=O)[C@H]1C=C[C@@H](CCO)C=C1 | 0.000 |

C4H10BrNOS:

| isomer | relative enthalpy (eV) |
| --- | --- |
| C[S@@](=O)[C@H](Br)CCN | 0.039 |
| C[S@@](=O)[C@@H](Br)CCN | 0.000 |

C14H21BrN3O3P:

| isomer | relative enthalpy (eV) |
| --- | --- |
| CP(C)[C@@H]([C@H]1CC[C@H](Br)CC1)[C@@H](C(N)=O)C(=O)c1cnon1 | 0.000 |
| CP(C)[C@@H]([C@H]1CC[C@@H](Br)CC1)[C@@H](C(N)=O)C(=O)c1cnon1 | 0.017 |
| CP(C)[C@@H]([C@H]1CC[C@H](Br)CC1)[C@H](C(N)=O)C(=O)c1cnon1 | 0.106 |
| CP(C)[C@@H]([C@H]1CC[C@@H](Br)CC1)[C@H](C(N)=O)C(=O)c1cnon1 | 0.070 |

C10H16N2Si:

| isomer | relative enthalpy (eV) |
| --- | --- |
| C[Si](C)(C)[N@@]1C[C@H]1c1ccncc1 | 0.139 |
| C[Si](C)(C)[N@@]1C[C@@H]1c1ccncc1 | 0.000 |